# Geometry and vibrations, calculated (gas phase, Å, at the energy minimum)

## C#CC1=CCC[C@@H]1COC, C9H12O

Vibrational wavenumbers, cm⁻¹: 59, 95, 106, 115, 156, 190, 236, 292, 336, 368, 445, 534, 544, 611, 629, 651, 685, 811, 855, 880, 930, 941, 989, 1013, 1022, 1102, 1105, 1152, 1167, 1184, 1204, 1231, 1249, 1265, 1272, 1317, 1326, 1356, 1364, 1422, 1480, 1489, 1500, 1507, 1512, 1526, 1657, 2157, 2964, 2992, 3010, 3027, 3047, 3063, 3075, 3085, 3123, 3140, 3206, 3463
Zero-point energy: 117.6 kcal/mol
Entropy at 298.15 K (vibrations below 60 cm^-1 counted as 60): 421.7 J/(mol K)
Rotational constants (GHz): 1.739, 0.966, 0.676

22
C#CC1=CCC[C@@H]1COC C9H12O
C 3.06 1.77 1.09
C 1.92 1.65 0.70
C 0.60 1.46 0.22
C -0.48 2.20 0.53
C -1.73 1.66 -0.12
C -1.18 0.66 -1.15
C 0.22 0.28 -0.66
C 0.23 -1.00 0.16
O -0.06 -2.08 -0.69
C -0.05 -3.30 0.00
H 4.06 1.89 1.43
H -0.46 3.05 1.19
H -2.33 2.45 -0.57
H -2.36 1.18 0.63
H -1.81 -0.21 -1.28
H -1.10 1.16 -2.12
H 0.93 0.15 -1.48
H 1.21 -1.14 0.63
H -0.52 -0.93 0.96
H -0.80 -3.31 0.81
H -0.29 -4.09 -0.71
H 0.93 -3.50 0.44

## C#CC1=CCC[C@@H]1N(C)C, C9H13N

Vibrational wavenumbers, cm⁻¹: 51, 123, 144, 158, 219, 253, 260, 277, 338, 376, 403, 451, 513, 562, 618, 643, 654, 702, 778, 838, 881, 908, 940, 976, 1030, 1062, 1070, 1086, 1123, 1154, 1169, 1192, 1235, 1246, 1279, 1301, 1317, 1329, 1345, 1398, 1444, 1472, 1483, 1492, 1500, 1509, 1512, 1525, 1656, 2153, 2964, 2987, 3032, 3060, 3071, 3072, 3079, 3082, 3115, 3123, 3126, 3198, 3462
Zero-point energy: 125.1 kcal/mol
Entropy at 298.15 K (vibrations below 60 cm^-1 counted as 60): 410.9 J/(mol K)
Rotational constants (GHz): 1.585, 1.396, 0.900

23
C#CC1=CCC[C@@H]1N(C)C C9H13N
C -2.97 0.00 1.57
C -2.02 -0.36 0.93
C -0.90 -0.77 0.14
C -0.33 -1.98 0.20
C 0.82 -2.11 -0.76
C 0.71 -0.84 -1.62
C -0.19 0.15 -0.85
N 0.58 1.24 -0.26
C -0.25 2.33 0.25
C 1.53 0.81 0.76
H -3.81 0.32 2.14
H -0.64 -2.76 0.87
H 0.74 -3.02 -1.36
H 1.77 -2.18 -0.23
H 0.22 -1.08 -2.57
H 1.67 -0.38 -1.85
H -0.91 0.63 -1.52
H 0.39 3.18 0.48
H -0.95 2.63 -0.53
H -0.81 2.06 1.15
H 2.13 1.66 1.06
H 1.04 0.41 1.66
H 2.19 0.05 0.36

## C#CC1=CCC[C@@H]1OC(F)(F)F, C8H7F3O

Vibrational wavenumbers, cm⁻¹: 37, 52, 88, 123, 148, 190, 253, 318, 349, 436, 463, 522, 551, 570, 627, 632, 645, 663, 686, 724, 812, 856, 895, 913, 963, 967, 1022, 1068, 1072, 1160, 1182, 1190, 1255, 1267, 1281, 1316, 1323, 1342, 1366, 1416, 1480, 1500, 1665, 2167, 3046, 3072, 3094, 3109, 3142, 3212, 3462
Zero-point energy: 85.3 kcal/mol
Entropy at 298.15 K (vibrations below 60 cm^-1 counted as 60): 434.6 J/(mol K)
Rotational constants (GHz): 1.332, 0.725, 0.533

19
C#CC1=CCC[C@@H]1OC(F)(F)F C8H7F3O
C 0.89 -2.22 2.49
C 0.26 -1.46 1.79
C -0.42 -0.54 0.95
C -1.74 -0.40 0.80
C -2.09 0.64 -0.22
C -0.75 1.36 -0.45
C 0.32 0.39 0.02
O 0.82 -0.43 -1.07
C 1.99 -0.03 -1.59
F 1.95 1.24 -2.01
F 3.00 -0.11 -0.72
F 2.27 -0.80 -2.62
H 1.43 -2.90 3.10
H -2.48 -1.00 1.32
H -2.47 0.17 -1.13
H -2.87 1.32 0.13
H -0.71 2.25 0.17
H -0.59 1.66 -1.48
H 1.17 0.87 0.50

## C#CC1=CCC[C@@H]1Oc1ccccc1, C13H12O

Vibrational wavenumbers, cm⁻¹: 35, 58, 91, 102, 139, 175, 231, 258, 330, 354, 420, 448, 517, 524, 548, 572, 621, 624, 653, 658, 704, 714, 764, 801, 832, 839, 870, 899, 910, 956, 971, 979, 996, 1011, 1019, 1045, 1067, 1082, 1103, 1166, 1170, 1191, 1198, 1254, 1272, 1287, 1314, 1327, 1341, 1359, 1362, 1388, 1478, 1491, 1499, 1531, 1635, 1651, 1666, 2164, 3043, 3053, 3067, 3089, 3126, 3183, 3190, 3205, 3210, 3212, 3217, 3463
Zero-point energy: 132.6 kcal/mol
Entropy at 298.15 K (vibrations below 60 cm^-1 counted as 60): 456.7 J/(mol K)
Rotational constants (GHz): 1.357, 0.409, 0.354

26
C#CC1=CCC[C@@H]1Oc1ccccc1 C13H12O
C 0.06 3.55 2.35
C 0.69 2.72 1.74
C 1.40 1.71 1.04
C 2.62 1.80 0.51
C 3.02 0.54 -0.21
C 1.95 -0.47 0.23
C 0.77 0.37 0.73
O -0.21 0.60 -0.28
C -1.10 -0.40 -0.54
C -2.08 -0.08 -1.48
C -3.04 -1.02 -1.82
C -3.03 -2.29 -1.23
C -2.05 -2.59 -0.31
C -1.07 -1.66 0.05
H -0.49 4.29 2.88
H 3.24 2.68 0.56
H 3.01 0.71 -1.29
H 4.03 0.22 0.05
H 2.34 -1.07 1.06
H 1.65 -1.15 -0.56
H 0.28 -0.06 1.61
H -2.08 0.90 -1.92
H -3.80 -0.77 -2.55
H -3.77 -3.02 -1.50
H -2.02 -3.57 0.16
H -0.32 -1.93 0.77

## C#CC1=CCC[C@@H]1[SiH3], C7H10Si

Vibrational wavenumbers, cm⁻¹: 86, 119, 134, 160, 203, 246, 360, 492, 510, 553, 578, 622, 634, 652, 677, 774, 827, 866, 911, 930, 938, 961, 964, 979, 1040, 1050, 1140, 1145, 1227, 1246, 1259, 1293, 1334, 1352, 1490, 1508, 1648, 2158, 2241, 2244, 2261, 3025, 3046, 3057, 3085, 3099, 3212, 3464
Zero-point energy: 88.3 kcal/mol
Entropy at 298.15 K (vibrations below 60 cm^-1 counted as 60): 385.5 J/(mol K)
Rotational constants (GHz): 2.133, 1.571, 1.029

18
C#CC1=CCC[C@@H]1[SiH3] C7H10Si
C -0.48 1.52 3.02
C -0.56 0.96 1.95
C -0.61 0.34 0.67
C -1.51 -0.57 0.26
C -1.22 -1.05 -1.13
C -0.24 0.02 -1.66
C 0.43 0.60 -0.40
Si 2.05 -0.26 0.02
H -0.42 2.00 3.96
H -2.31 -0.95 0.88
H -0.76 -2.04 -1.10
H -2.11 -1.13 -1.75
H -0.80 0.80 -2.16
H 0.47 -0.39 -2.38
H 0.63 1.67 -0.50
H 3.05 0.02 -1.03
H 2.58 0.18 1.32
H 1.81 -1.72 0.06

## C#CC1=CCC[C@@H]1c1ccc(OC)cc1, C14H14O

Vibrational wavenumbers, cm⁻¹: 27, 50, 76, 88, 131, 144, 196, 213, 234, 271, 330, 337, 391, 425, 449, 498, 517, 540, 558, 614, 621, 643, 649, 656, 740, 772, 820, 826, 834, 844, 875, 920, 940, 954, 971, 980, 1024, 1031, 1067, 1085, 1126, 1160, 1183, 1189, 1195, 1213, 1234, 1241, 1266, 1276, 1298, 1314, 1332, 1338, 1345, 1380, 1455, 1479, 1488, 1505, 1506, 1518, 1554, 1630, 1655, 1666, 2158, 3014, 3020, 3024, 3057, 3084, 3087, 3115, 3156, 3170, 3171, 3204, 3206, 3218, 3463
Zero-point energy: 150.2 kcal/mol
Entropy at 298.15 K (vibrations below 60 cm^-1 counted as 60): 486.7 J/(mol K)
Rotational constants (GHz): 1.311, 0.324, 0.293

29
C#CC1=CCC[C@@H]1c1ccc(OC)cc1 C14H14O
C 0.31 -1.84 3.21
C -0.06 -2.12 2.10
C -0.51 -2.39 0.77
C -0.56 -3.59 0.18
C -1.17 -3.51 -1.19
C -1.12 -2.01 -1.49
C -1.08 -1.30 -0.12
C -0.31 -0.01 -0.11
C -0.94 1.21 0.04
C -0.24 2.41 0.03
C 1.14 2.39 -0.14
O 1.93 3.50 -0.16
C 1.29 4.74 -0.01
C 1.80 1.17 -0.29
C 1.08 -0.01 -0.28
H 0.65 -1.61 4.19
H -0.26 -4.52 0.65
H -2.20 -3.88 -1.16
H -0.64 -4.11 -1.93
H -0.19 -1.78 -2.02
H -1.94 -1.66 -2.12
H -2.10 -1.09 0.22
H -2.02 1.24 0.19
H -0.77 3.34 0.16
H 0.79 4.81 0.96
H 0.57 4.92 -0.81
H 2.08 5.49 -0.06
H 2.87 1.17 -0.42
H 1.61 -0.95 -0.39